## Isomers, calculated (gas phase, 298.15 K)

### C9H13NO (±0.2 kcal/mol)

| isomer | relative enthalpy (kcal/mol) |
| --- | --- |
| C=C/C=C(\C=C)C(=O)N(C)C | 1.9 |
| C=C/C=C(/C=C)C(=O)N(C)C | 0.0 |

### C7H13NO3S (±0.2 kcal/mol)

| isomer | relative enthalpy (kcal/mol) |
| --- | --- |
| CC(=O)NC/C=C/CS(C)(=O)=O | 0.0 |
| CC(=O)NC/C=C\CS(C)(=O)=O | 0.5 |

### C7H10F3NO (±0.2 kcal/mol)

| isomer | relative enthalpy (kcal/mol) |
| --- | --- |
| N[C@H]1C[C@H](C(F)(F)F)CCC1=O | 1.3 |
| N[C@H]1C[C@@H](C(F)(F)F)CCC1=O | 0.0 |

### C3H5F (±0.14 kcal/mol)

| isomer | relative enthalpy (kcal/mol) |
| --- | --- |
| C/C=C/F | 0.6 |
| C/C=C\F | 0.0 |

### C8H13NO5 (±0.6 kcal/mol)

| isomer | relative enthalpy (kcal/mol) |
| --- | --- |
| CC(=O)NC[C@H](C)OC(=O)CC(=O)O | 2.1 |
| COC(=O)[C@H]1CN(OC(C)=O)CCO1 | 74.0 |
| CC(=O)OC[C@H](C)OC(=O)CC(N)=O | 6.6 |
| COC(=O)CN(C)C(=O)CCC(=O)O | 15.5 |
| CC(=O)O[C@H]1C[C@@H]([N+](=O)[O-])CC[C@H]1O | 81.3 |
| CN(C)CC(=O)OC(=O)CCC(=O)O | 25.1 |
| COC(=O)N1CCO[C@H](OC(C)=O)C1 | 28.4 |
| COC(=O)CC(=O)N(C)CC(=O)OC | 29.5 |
| CC(=O)CCC(=O)O[C@H](C)C[N+](=O)[O-] | 86.6 |
| COC(=O)[C@H]1CCC[C@H](O[N+](=O)[O-])C1 | 113.8 |
| CC(=O)OCC[C@H](CC(=O)O)C(N)=O | 0.0 |
| COC(=O)N(O)CC1(C(=O)OC)CC1 | 81.8 |

### C9H19NO2S2 (±0.2 kcal/mol)

| isomer | relative enthalpy (kcal/mol) |
| --- | --- |
| CC[C@H](N)[C@@]1(SC)C[C@@H](S(C)(=O)=O)C1 | 0.0 |
| CC[C@H](N)[C@@]1(SC)C[C@H](S(C)(=O)=O)C1 | 0.1 |

### C7H9NO2 (±0.2 kcal/mol)

| isomer | relative enthalpy (kcal/mol) |
| --- | --- |
| C#CCOC(=O)/C=C\CN | 2.3 |
| C#CCOC(=O)/C=C/CN | 0.0 |

### C2BrN5 (±0.4 kcal/mol)

| isomer | relative enthalpy (kcal/mol) |
| --- | --- |
| N#Cn1nnnc1Br | 0.3 |
| N#Cn1nnc(Br)n1 | 0.0 |